# Electron affinities of radicals (computed, gas phase, 298.15 K, from a machine-learned potential, ±0.02 eV)

radical,anion,electron affinity (eV)
[C]#CCOc1cccc(SC)c1,[C-]#CCOc1cccc(SC)c1,3.525